## Computed torsional energies (isolated molecules, the rest relaxed at each angle, atoms numbered as in the SMILES, hydrogens last, ±0.1 kcal/mol)

### O=C1C=C(c2cccs2)C(=O)O1

| C3-C4-C5-C6 angle (degrees) | energy (kcal/mol) |
| --- | --- |
| 0 | 0.7 |
| 60 | 4.5 |
| 120 | 4.2 |
| 180 | 0.0 |
| 240 | 4.2 |
| 300 | 4.5 |

### O=C(Br)C[N+](=O)[O-]

| O1-C2-C4-N5 angle (degrees) | energy (kcal/mol) |
| --- | --- |
| 0 | 0.0 |
| 60 | 2.5 |
| 120 | 1.3 |
| 180 | 2.0 |
| 240 | 1.3 |
| 300 | 2.5 |

### C[SiH2]CC=O

| C1-Si2-C3-C4 angle (degrees) | energy (kcal/mol) |
| --- | --- |
| 0 | 2.0 |
| 60 | 0.0 |
| 120 | 1.9 |
| 180 | 0.7 |
| 240 | 1.9 |
| 300 | 0.0 |